# Calculated enthalpies of isomers of C16H20BN3O3 (gas phase, 298.15 K, from a machine-learned potential, ±0.3 kcal/mol)

| isomer | ΔH relative to the lowest isomer listed (kcal/mol) |
| --- | --- |
| O=C(N[C@@H]1CC[C@@]2(B(O)O)CCC[C@@H]12)n1cc2ccccc2n1 | 0.0 |
| O=C(N[C@@H]1CC[C@]2(B(O)O)CCC[C@H]12)n1cc2ccccc2n1 | 0.3 |
| O=C(N[C@@H]1CC[C@@]2(B(O)O)CCC[C@H]12)n1cc2ccccc2n1 | 9.8 |
| O=C(N[C@@H]1CC[C@]2(B(O)O)CCC[C@@H]12)n1cc2ccccc2n1 | 11.2 |